Reaction thermochemistry, computed (gas phase, 298.15 K, ±2 kJ/mol)

reaction: type, heat of reaction (kJ/mol)
O=CC(=O)Br + methane (C) → acetaldehyde (CC=O) + O=CBr: exchange of groups with methane, 1.2
Sc1nnco1 + chlorine (ClCl) → Sc1nnc(Cl)o1 + hydrogen chloride (Cl): chlorination of the aromatic ring, -100.8
COCOS(=O)(=O)O + chlorine (ClCl) → O=S(=O)(O)OCOCCl + hydrogen chloride (Cl): chlorination of a saturated carbon, -114.9
CNS(=O)(=O)CC=O + chlorine (ClCl) → CNS(=O)(=O)C(Cl)C=O + hydrogen chloride (Cl): chlorination of a saturated carbon, -97.1
C=Cc1c(N)cnn1C + hydrogen ([H][H]) → CCc1c(N)cnn1C: hydrogenation of the C=C bond, -114.2
CSc1ccc(CO)s1 + chlorine (ClCl) → CSc1sc(CO)cc1Cl + hydrogen chloride (Cl): chlorination of the aromatic ring, -117.2